Computed isomers of C10H16ClN3O2S (isolated molecules, 298.15 K, ±0.012 eV):

isomer: enthalpy above the lowest of these (eV)
N#CCN1[C@@H]2OCC[C@@H](Cl)[C@@H]2CN[C@@]1(S)CO: 0.000
N#CCN1[C@@H]2OCC[C@@H](Cl)[C@@H]2CN[C@]1(S)CO: 0.138
N#CCN1[C@@H]2OCC[C@@H](Cl)[C@H]2CN[C@@]1(S)CO: 0.165
N#CCN1[C@@H]2OCC[C@@H](Cl)[C@H]2CN[C@]1(S)CO: 0.165